**Vibrations, computed (isolated molecules, harmonic)**

CS[C@@H]1CC[C@H](CNO)N[C@@H]2CC[C@@H]([N+](=O)[O-])[C@H]21, C11H21N3O3S:

Frequencies (harmonic, cm-1): 27, 40, 44, 60, 74, 89, 119, 128, 144, 168, 176, 185, 220, 259, 279, 297, 307, 316, 352, 387, 402, 412, 431, 463, 510, 530, 589, 613, 663, 680, 740, 755, 783, 800, 830, 850, 856, 871, 877, 931, 953, 960, 977, 980, 992, 1001, 1017, 1037, 1055, 1075, 1086, 1101, 1126, 1149, 1157, 1169, 1184, 1197, 1222, 1233, 1236, 1262, 1282, 1288, 1298, 1313, 1326, 1332, 1339, 1352, 1358, 1360, 1367, 1372, 1386, 1392, 1404, 1410, 1422, 1424, 1467, 1475, 1480, 1483, 1484, 1489, 1496, 1503, 1508, 1602, 2958, 3000, 3013, 3016, 3028, 3035, 3040, 3041, 3045, 3074, 3082, 3083, 3094, 3104, 3129, 3133, 3145, 3163, 3494, 3542, 3840
Zero-point energy: 210.0 kcal/mol
Entropy at 298.15 K (vibrations below 60 cm^-1 counted as 60): 584.1 J/(mol K)
Rotational constants (GHz): 0.588, 0.245, 0.198

N#CC[C@H]1CC[C@@H](c2ccc([N+](=O)[O-])cc2)CC1, C14H16N2O2:

Frequencies (harmonic, cm-1): 23, 31, 51, 63, 66, 130, 150, 168, 207, 227, 248, 326, 340, 350, 371, 376, 418, 444, 453, 476, 527, 533, 540, 607, 640, 694, 708, 769, 795, 800, 808, 849, 863, 867, 890, 914, 935, 946, 960, 984, 993, 995, 1024, 1034, 1063, 1099, 1110, 1116, 1135, 1143, 1169, 1199, 1212, 1215, 1238, 1267, 1294, 1304, 1317, 1333, 1339, 1358, 1368, 1376, 1386, 1387, 1392, 1398, 1411, 1452, 1476, 1489, 1497, 1500, 1508, 1535, 1584, 1648, 1654, 2296, 3009, 3028, 3028, 3031, 3034, 3052, 3063, 3073, 3080, 3082, 3086, 3109, 3185, 3185, 3233, 3233
Zero-point energy: 176.4 kcal/mol
Entropy at 298.15 K (vibrations below 60 cm^-1 counted as 60): 533.6 J/(mol K)
Rotational constants (GHz): 1.149, 0.160, 0.151

O=C(Cc1ccccc1)NCCCl, C10H12ClNO:

Frequencies (harmonic, cm-1): 13, 24, 46, 56, 85, 141, 214, 243, 320, 328, 376, 410, 454, 481, 502, 607, 625, 629, 650, 693, 713, 774, 828, 862, 864, 920, 933, 942, 985, 990, 1008, 1020, 1051, 1070, 1101, 1140, 1173, 1200, 1203, 1215, 1232, 1269, 1293, 1327, 1334, 1349, 1364, 1407, 1466, 1470, 1488, 1488, 1534, 1560, 1632, 1655, 1735, 3065, 3070, 3099, 3112, 3128, 3169, 3173, 3174, 3189, 3199, 3210, 3634
Zero-point energy: 128.3 kcal/mol
Entropy at 298.15 K (vibrations below 60 cm^-1 counted as 60): 473.1 J/(mol K)
Rotational constants (GHz): 1.008, 0.442, 0.350

C#CC[C@@H](CC(=O)O)c1nnsn1, C7H7N3O2S:

Frequencies (harmonic, cm-1): 34, 42, 50, 60, 112, 143, 186, 218, 289, 335, 347, 361, 502, 520, 550, 589, 624, 630, 646, 660, 665, 701, 776, 824, 864, 875, 915, 929, 969, 1019, 1068, 1126, 1161, 1196, 1210, 1247, 1269, 1311, 1320, 1374, 1390, 1445, 1461, 1488, 1507, 1812, 2174, 3066, 3070, 3075, 3112, 3118, 3462, 3772
Zero-point energy: 88.2 kcal/mol
Entropy at 298.15 K (vibrations below 60 cm^-1 counted as 60): 471.7 J/(mol K)
Rotational constants (GHz): 1.216, 0.423, 0.383